**Effects of one substituent, computed (gas phase, 298.15 K, machine-learned potential, ±0.5 kcal/mol)**

Bond dissociation enthalpy:

substituent,molecule,product,bond dissociation enthalpy (kcal/mol)
4-cyanophenyl,N#Cc1ccc(CC([SiH3])=S)cc1,[CH2]c1ccc(C#N)cc1 + [SiH3][C]=S,64.0
isopropenyl,C=C(C)CC([SiH3])=S,[CH2]C(=C)C + [SiH3][C]=S,64.3
amino,NCC([SiH3])=S,[CH2]N + [SiH3][C]=S,71.0
H,CC([SiH3])=S,[CH3] + [SiH3][C]=S,77.1
propargyl,C#CCCC([SiH3])=S,C#CC[CH2] + [SiH3][C]=S,77.2
methoxymethyl,COCCC([SiH3])=S,[CH2]COC + [SiH3][C]=S,78.5

Proton affinity:

substituent,molecule,product,proton affinity (kcal/mol)
cyanomethyl,CC(=O)NCN(C=O)CCC#N,CC(=O)NCN(C=[OH+])CCC#N,217.2
acetyl,CC(=O)CN(C=O)CNC(C)=O,CC(=O)CN(C=[OH+])CNC(C)=O,219.1
H,CC(=O)NCN(C)C=O,CC(=O)NCN(C)C=[OH+],221.7
silyl,CC(=O)NCN(C=O)C[SiH3],CC(=O)NCN(C=[OH+])C[SiH3],223.1
tert-butyl,CC(=O)NCN(C=O)CC(C)(C)C,CC(=O)NCN(C=[OH+])CC(C)(C)C,223.8
aminomethyl,CC(=O)NCN(C=O)CCN,CC(=O)NCN(C=[OH+])CCN,225.4